# Deprotonation enthalpies, calculated (gas phase, 298.15 K, ±0.6 kcal/mol)

## CC(N)C(=O)NCc1ccccc1

| ion formed | atom | deprotonation enthalpy (kcal/mol) |
| --- | --- | --- |
| CC(N)C(=O)[N-]Cc1ccccc1 | N | 354.1 |
| C[C-](N)C(=O)NCc1ccccc1 | C | 374.1 |

## CS(=O)c1ccc(Br)[nH]1

| ion formed | atom | deprotonation enthalpy (kcal/mol) |
| --- | --- | --- |
| CS(=O)c1ccc(Br)[n-]1 | N | 332.1 |
| [CH2-]S(=O)c1ccc(Br)[nH]1 | C | 362.9 |

## CC(C)C(=O)C=CC(O)c1ccccc1

| ion formed | atom | deprotonation enthalpy (kcal/mol) |
| --- | --- | --- |
| C[C-](C)C(=O)C=CC(O)c1ccccc1 | C | 349.3 |
| CC(C)C(=O)C=CC([O-])c1ccccc1 | O | 355.3 |

## c1cc2c(cn1)NCC1CCCCCC1C2

| ion formed | atom | deprotonation enthalpy (kcal/mol) |
| --- | --- | --- |
| c1cc2c(cn1)[N-]CC1CCCCCC1C2 | N | 361.3 |